# Bonds broken and formed, calculated (gas phase, 298.15 K, bond dissociation enthalpies in kJ/mol, from a machine-learned potential, ±3 kJ/mol)

COC(O)(COc1ccccc1)CC(=O)O + chlorine, ClCl -> O=C(O)CC(O)(COc1ccccc1)OCCl + hydrogen chloride, Cl
Broken: C-H in COC(O)(COc1ccccc1)CC(=O)O 403.7, Cl-Cl in chlorine, ClCl 242.0
Formed: C-Cl in O=C(O)CC(O)(COc1ccccc1)OCCl 356.2, H-Cl in hydrogen chloride, Cl 431.1
ΔH = 645.7 - 787.3 = -141.6 kJ/mol